Computed forces (eV/Å, ±0.009) and positions (Å), a distorted molecule. Atoms in the order of the SMILES, hydrogens last

FC/C=C/[C@@H]1C[C@H]1S:

Energy above the relaxed shape: 0.248 eV

atom Fx Fy Fz x y z
F1 0.005 0.020 -0.017 0.722 0.632 -3.488
C2 0.028 -0.011 -0.002 0.591 -0.590 -2.831
C3 0.009 -0.003 0.013 -0.076 -0.389 -1.518
C4 -0.106 -0.112 -0.114 0.504 -0.702 -0.358
C5 0.175 0.915 -0.076 -0.103 -0.522 0.979
C6 0.877 0.384 -0.184 -1.235 0.431 1.213
C7 -3.106 -4.312 2.867 0.183 0.837 1.671
S8 0.029 0.306 -0.705 0.529 0.655 3.446
H9 -0.012 0.006 0.004 1.589 -1.010 -2.708
H10 -0.006 -0.002 0.001 0.005 -1.235 -3.485
H11 0.001 -0.004 -0.001 -1.077 0.024 -1.540
H12 -0.007 0.007 0.008 1.505 -1.122 -0.372
H13 0.145 0.130 0.127 -0.092 -1.399 1.613
H14 0.145 0.151 0.110 -1.973 0.153 1.949
H15 -0.097 -0.107 -0.080 -1.602 1.007 0.376
H16 1.917 2.640 -2.002 0.684 1.529 1.165
H17 0.003 -0.004 0.051 -0.113 1.760 3.844